Enthalpies of homolysis, calculated (isolated molecules, 298.15 K, from a machine-learned potential, ±2 kJ/mol)

**C#Cc1ccc2cccc(S)c2c1**

{"bond": "C-C", "radicals_formed": "[C]#C + Sc1cccc2cc[c]cc12", "enthalpy_of_homolysis_kj_per_mol": 585}
{"bond": "C-S", "radicals_formed": "C#Cc1ccc2ccc[c]c2c1 + [SH] (sulfanyl radical)", "enthalpy_of_homolysis_kj_per_mol": 367}
{"bond": "C-H", "radicals_formed": "[C]#Cc1ccc2cccc(S)c2c1 + [H] (hydrogen atom)", "enthalpy_of_homolysis_kj_per_mol": 545}
{"bond": "C-H", "radicals_formed": "C#Cc1[c]cc2cccc(S)c2c1 + [H] (hydrogen atom)", "enthalpy_of_homolysis_kj_per_mol": 478}
{"bond": "C-H", "radicals_formed": "C#Cc1c[c]c2cccc(S)c2c1 + [H] (hydrogen atom)", "enthalpy_of_homolysis_kj_per_mol": 474}
{"bond": "C-H", "radicals_formed": "C#Cc1ccc2[c]ccc(S)c2c1 + [H] (hydrogen atom)", "enthalpy_of_homolysis_kj_per_mol": 475}
{"bond": "C-H", "radicals_formed": "C#Cc1ccc2c[c]cc(S)c2c1 + [H] (hydrogen atom)", "enthalpy_of_homolysis_kj_per_mol": 473}
{"bond": "C-H", "radicals_formed": "C#Cc1ccc2cc[c]c(S)c2c1 + [H] (hydrogen atom)", "enthalpy_of_homolysis_kj_per_mol": 475}
{"bond": "S-H", "radicals_formed": "C#Cc1ccc2cccc([S])c2c1 + [H] (hydrogen atom)", "enthalpy_of_homolysis_kj_per_mol": 328}
{"bond": "C-H", "radicals_formed": "C#Cc1[c]c2c(S)cccc2cc1 + [H] (hydrogen atom)", "enthalpy_of_homolysis_kj_per_mol": 471}

**C#Cc1cccc2ccc(-c3ccccc3)cc12**

{"bond": "C-C", "radicals_formed": "[C]#C + [c]1cccc2ccc(-c3ccccc3)cc12", "enthalpy_of_homolysis_kj_per_mol": 589}
{"bond": "C-C", "radicals_formed": "C#Cc1cccc2cc[c]cc12 + [c]1ccccc1 (phenyl radical)", "enthalpy_of_homolysis_kj_per_mol": 495}
{"bond": "C-H", "radicals_formed": "[C]#Cc1cccc2ccc(-c3ccccc3)cc12 + [H] (hydrogen atom)", "enthalpy_of_homolysis_kj_per_mol": 537}
{"bond": "C-H", "radicals_formed": "C#Cc1[c]ccc2ccc(-c3ccccc3)cc12 + [H] (hydrogen atom)", "enthalpy_of_homolysis_kj_per_mol": 477}
{"bond": "C-H", "radicals_formed": "C#Cc1c[c]cc2ccc(-c3ccccc3)cc12 + [H] (hydrogen atom)", "enthalpy_of_homolysis_kj_per_mol": 473}
{"bond": "C-H", "radicals_formed": "C#Cc1cc[c]c2ccc(-c3ccccc3)cc12 + [H] (hydrogen atom)", "enthalpy_of_homolysis_kj_per_mol": 474}
{"bond": "C-H", "radicals_formed": "C#Cc1cccc2[c]cc(-c3ccccc3)cc12 + [H] (hydrogen atom)", "enthalpy_of_homolysis_kj_per_mol": 473}
{"bond": "C-H", "radicals_formed": "C#Cc1cccc2c[c]c(-c3ccccc3)cc12 + [H] (hydrogen atom)", "enthalpy_of_homolysis_kj_per_mol": 471}
{"bond": "C-H", "radicals_formed": "C#Cc1cccc2ccc(-c3[c]cccc3)cc12 + [H] (hydrogen atom)", "enthalpy_of_homolysis_kj_per_mol": 471}
{"bond": "C-H", "radicals_formed": "C#Cc1cccc2ccc(-c3c[c]ccc3)cc12 + [H] (hydrogen atom)", "enthalpy_of_homolysis_kj_per_mol": 471}
{"bond": "C-H", "radicals_formed": "C#Cc1cccc2ccc(-c3cc[c]cc3)cc12 + [H] (hydrogen atom)", "enthalpy_of_homolysis_kj_per_mol": 473}
{"bond": "C-H", "radicals_formed": "C#Cc1cccc2ccc(-c3ccccc3)[c]c12 + [H] (hydrogen atom)", "enthalpy_of_homolysis_kj_per_mol": 475}

**C#Cc1cccc2ccc(C#N)cc12**

{"bond": "C-C", "radicals_formed": "[C]#C + N#Cc1ccc2ccc[c]c2c1", "enthalpy_of_homolysis_kj_per_mol": 589}
{"bond": "C-C", "radicals_formed": "C#Cc1cccc2cc[c]cc12 + [C]#N", "enthalpy_of_homolysis_kj_per_mol": 559}
{"bond": "C-H", "radicals_formed": "[C]#Cc1cccc2ccc(C#N)cc12 + [H] (hydrogen atom)", "enthalpy_of_homolysis_kj_per_mol": 546}
{"bond": "C-H", "radicals_formed": "C#Cc1[c]ccc2ccc(C#N)cc12 + [H] (hydrogen atom)", "enthalpy_of_homolysis_kj_per_mol": 478}
{"bond": "C-H", "radicals_formed": "C#Cc1c[c]cc2ccc(C#N)cc12 + [H] (hydrogen atom)", "enthalpy_of_homolysis_kj_per_mol": 474}
{"bond": "C-H", "radicals_formed": "C#Cc1cc[c]c2ccc(C#N)cc12 + [H] (hydrogen atom)", "enthalpy_of_homolysis_kj_per_mol": 476}
{"bond": "C-H", "radicals_formed": "C#Cc1cccc2[c]cc(C#N)cc12 + [H] (hydrogen atom)", "enthalpy_of_homolysis_kj_per_mol": 476}
{"bond": "C-H", "radicals_formed": "C#Cc1cccc2c[c]c(C#N)cc12 + [H] (hydrogen atom)", "enthalpy_of_homolysis_kj_per_mol": 480}
{"bond": "C-H", "radicals_formed": "C#Cc1cccc2ccc(C#N)[c]c12 + [H] (hydrogen atom)", "enthalpy_of_homolysis_kj_per_mol": 483}

**C#Cc1cccc2ccc(C(=O)O)cc12**

{"bond": "C-C", "radicals_formed": "[C]#C + O=C(O)c1ccc2ccc[c]c2c1", "enthalpy_of_homolysis_kj_per_mol": 588}
{"bond": "C-C", "radicals_formed": "C#Cc1cccc2cc[c]cc12 + O=[C]O", "enthalpy_of_homolysis_kj_per_mol": 448}
{"bond": "C-O", "radicals_formed": "C#Cc1cccc2ccc([C]=O)cc12 + [OH] (hydroxyl radical)", "enthalpy_of_homolysis_kj_per_mol": 458}
{"bond": "C-H", "radicals_formed": "[C]#Cc1cccc2ccc(C(=O)O)cc12 + [H] (hydrogen atom)", "enthalpy_of_homolysis_kj_per_mol": 543}
{"bond": "C-H", "radicals_formed": "C#Cc1[c]ccc2ccc(C(=O)O)cc12 + [H] (hydrogen atom)", "enthalpy_of_homolysis_kj_per_mol": 478}
{"bond": "C-H", "radicals_formed": "C#Cc1c[c]cc2ccc(C(=O)O)cc12 + [H] (hydrogen atom)", "enthalpy_of_homolysis_kj_per_mol": 473}
{"bond": "C-H", "radicals_formed": "C#Cc1cc[c]c2ccc(C(=O)O)cc12 + [H] (hydrogen atom)", "enthalpy_of_homolysis_kj_per_mol": 475}
{"bond": "C-H", "radicals_formed": "C#Cc1cccc2[c]cc(C(=O)O)cc12 + [H] (hydrogen atom)", "enthalpy_of_homolysis_kj_per_mol": 475}
{"bond": "C-H", "radicals_formed": "C#Cc1cccc2c[c]c(C(=O)O)cc12 + [H] (hydrogen atom)", "enthalpy_of_homolysis_kj_per_mol": 479}
{"bond": "O-H", "radicals_formed": "C#Cc1cccc2ccc(C([O])=O)cc12 + [H] (hydrogen atom)", "enthalpy_of_homolysis_kj_per_mol": 458}
{"bond": "C-H", "radicals_formed": "C#Cc1cccc2ccc(C(=O)O)[c]c12 + [H] (hydrogen atom)", "enthalpy_of_homolysis_kj_per_mol": 481}